# Reaction enthalpies from bond strengths (calculated, isolated molecules, 298.15 K, bond dissociation enthalpies in kJ/mol, machine-learned potential, ±2 kJ/mol)

CC(=O)c1ccc(Cl)cn1 + CCl (chloromethane) → CC(=O)c1ncc(Cl)cc1C + Cl (hydrogen chloride); broken C-H in CC(=O)c1ccc(Cl)cn1 481.4, C-Cl in CCl (chloromethane) 349.7; formed C-C in CC(=O)c1ncc(Cl)cc1C 437.5, H-Cl in Cl (hydrogen chloride) 431.1; ΔH 831.1 - 868.6 = -37.5 kJ/mol

CC(=O)c1ccc(N)nc1 + C (methane) → CC (ethane) + Nc1ccc(C=O)cn1; broken C-C in CC(=O)c1ccc(N)nc1 355.0, C-H in C (methane) 438.0; formed C-C in CC (ethane) 376.5, C-H in Nc1ccc(C=O)cn1 376.1; ΔH 793.0 - 752.6 = 40.4 kJ/mol

CC(=O)c1ccc(O)nc1 + CCl (chloromethane) → COc1ccc(C(C)=O)cn1 + Cl (hydrogen chloride); broken O-H in CC(=O)c1ccc(O)nc1 412.0, C-Cl in CCl (chloromethane) 349.7; formed O-C in COc1ccc(C(C)=O)cn1 315.0, H-Cl in Cl (hydrogen chloride) 431.1; ΔH 761.7 - 746.1 = 15.6 kJ/mol